Enthalpies of homolysis (computed, gas phase, 298.15 K, some bonds left out, from a machine-learned potential, ±0.5 kcal/mol)

CC(C)(C)C(N)C1CO1

| bond | radicals formed | enthalpy of homolysis (kcal/mol) |
| --- | --- | --- |
| C-C | tert-butyl radical, C[C](C)C + N[CH]C1CO1 | 75.8 |
| C-N | CC(C)(C)[CH]C1CO1 + amino radical, [NH2] | 84.7 |
| C-C | methyl radical, [CH3] + C[C](C)C(N)C1CO1 | 86.8 |
| C-H | CC(C)(C)[C](N)C1CO1 + hydrogen atom, [H] | 89.3 |
| C-C | CC(C)(C)[CH]N + [CH]1CO1 | 89.5 |
| N-H | CC(C)(C)C([NH])C1CO1 + hydrogen atom, [H] | 100.2 |
| C-H | [CH2]C(C)(C)C(N)C1CO1 + hydrogen atom, [H] | 101.7 |
| C-H | CC(C)(C)C(N)[C]1CO1 + hydrogen atom, [H] | 102.4 |
| C-H | CC(C)(C)C(N)C1[CH]O1 + hydrogen atom, [H] | 103.8 |

CC(C)(C)C1(C)CC1

| bond | radicals formed | enthalpy of homolysis (kcal/mol) |
| --- | --- | --- |
| C-C | methyl radical, [CH3] + C[C](C)C1(C)CC1 | 84.7 |
| C-C | tert-butyl radical, C[C](C)C + C[C]1CC1 | 91.1 |
| C-C | CC(C)(C)[C]1CC1 + methyl radical, [CH3] | 94.2 |
| C-H | [CH2]C1(C(C)(C)C)CC1 + hydrogen atom, [H] | 98.7 |
| C-H | [CH2]C(C)(C)C1(C)CC1 + hydrogen atom, [H] | 101.5 |
| C-H | CC(C)(C)C1(C)[CH]C1 + hydrogen atom, [H] | 108.0 |

CC(C)(C)C1CCCN1

| bond | radicals formed | enthalpy of homolysis (kcal/mol) |
| --- | --- | --- |
| C-C | tert-butyl radical, C[C](C)C + [CH]1CCCN1 | 78.7 |
| C-C | methyl radical, [CH3] + C[C](C)C1CCCN1 | 87.0 |
| C-H | CC(C)(C)[C]1CCCN1 + hydrogen atom, [H] | 90.2 |
| C-H | CC(C)(C)C1CC[CH]N1 + hydrogen atom, [H] | 91.1 |
| N-H | CC(C)(C)C1CCC[N]1 + hydrogen atom, [H] | 91.6 |
| C-H | CC(C)(C)C1[CH]CCN1 + hydrogen atom, [H] | 96.9 |
| C-H | CC(C)(C)C1C[CH]CN1 + hydrogen atom, [H] | 97.7 |
| C-H | [CH2]C(C)(C)C1CCCN1 + hydrogen atom, [H] | 101.6 |

CC(C)(C)C1CNCO1

| bond | radicals formed | enthalpy of homolysis (kcal/mol) |
| --- | --- | --- |
| C-C | tert-butyl radical, C[C](C)C + [CH]1CNCO1 | 83.6 |
| C-C | methyl radical, [CH3] + C[C](C)C1CNCO1 | 87.8 |
| N-H | CC(C)(C)C1C[N]CO1 + hydrogen atom, [H] | 93.0 |
| C-H | CC(C)(C)C1CN[CH]O1 + hydrogen atom, [H] | 93.9 |
| C-H | CC(C)(C)[C]1CNCO1 + hydrogen atom, [H] | 93.9 |
| C-H | CC(C)(C)C1[CH]NCO1 + hydrogen atom, [H] | 95.0 |
| C-H | [CH2]C(C)(C)C1CNCO1 + hydrogen atom, [H] | 102.0 |

CC(C)(C)C1CNCS1

| bond | radicals formed | enthalpy of homolysis (kcal/mol) |
| --- | --- | --- |
| C-C | tert-butyl radical, C[C](C)C + [CH]1CNCS1 | 78.1 |
| C-C | methyl radical, [CH3] + C[C](C)C1CNCS1 | 85.3 |
| C-H | CC(C)(C)[C]1CNCS1 + hydrogen atom, [H] | 90.9 |
| C-H | CC(C)(C)C1CN[CH]S1 + hydrogen atom, [H] | 91.0 |
| C-H | CC(C)(C)C1[CH]NCS1 + hydrogen atom, [H] | 93.0 |
| N-H | CC(C)(C)C1C[N]CS1 + hydrogen atom, [H] | 93.7 |
| C-H | [CH2]C(C)(C)C1CNCS1 + hydrogen atom, [H] | 101.7 |

CC(C)(C)NNC1CS1

| bond | radicals formed | enthalpy of homolysis (kcal/mol) |
| --- | --- | --- |
| C-N | tert-butyl radical, C[C](C)C + [NH]NC1CS1 | 68.3 |
| C-N | CC(C)(C)N[NH] + [CH]1CS1 | 70.6 |
| N-H | CC(C)(C)N[N]C1CS1 + hydrogen atom, [H] | 77.2 |
| C-C | methyl radical, [CH3] + C[C](C)NNC1CS1 | 82.4 |
| N-H | CC(C)(C)[N]NC1CS1 + hydrogen atom, [H] | 83.4 |
| C-H | CC(C)(C)NN[C]1CS1 + hydrogen atom, [H] | 98.1 |
| C-H | [CH2]C(C)(C)NNC1CS1 + hydrogen atom, [H] | 101.6 |

CC(C)(C)c1ccns1

| bond | radicals formed | enthalpy of homolysis (kcal/mol) |
| --- | --- | --- |
| C-C | methyl radical, [CH3] + C[C](C)c1ccns1 | 73.9 |
| C-H | [CH2]C(C)(C)c1ccns1 + hydrogen atom, [H] | 102.7 |
| C-C | tert-butyl radical, C[C](C)C + [c]1ccns1 | 104.8 |
| C-H | CC(C)(C)c1c[c]ns1 + hydrogen atom, [H] | 110.3 |
| C-H | CC(C)(C)c1[c]cns1 + hydrogen atom, [H] | 115.7 |

CC(C)(C)c1ccsn1

| bond | radicals formed | enthalpy of homolysis (kcal/mol) |
| --- | --- | --- |
| C-C | methyl radical, [CH3] + C[C](C)c1ccsn1 | 76.5 |
| C-C | tert-butyl radical, C[C](C)C + [c]1ccsn1 | 99.9 |
| C-H | [CH2]C(C)(C)c1ccsn1 + hydrogen atom, [H] | 102.4 |
| C-H | CC(C)(C)c1[c]csn1 + hydrogen atom, [H] | 115.5 |
| C-H | CC(C)(C)c1c[c]sn1 + hydrogen atom, [H] | 116.6 |